## Tautomers, computed (isolated molecules, 298.15 K, ±0.7 kcal/mol)

tautomer A: tautomer B | ΔH (A to B) (kcal/mol) | ΔG (A to B) (kcal/mol)
N=C(O)c1ccc2cc(C(=O)O)oc2c1: NC(=O)c1ccc2cc(C(=O)O)oc2c1 | -11.3 | -11.6
N=C(O)c1ccc2cc(C(F)(F)F)oc2c1: NC(=O)c1ccc2cc(C(F)(F)F)oc2c1 | -11.3 | -11.5
N=C(O)c1cc2ccc(C(N)=O)cc2o1: NC(=O)c1ccc2cc(C(N)=O)oc2c1 | -11.9 | -12.4
N=C(O)c1ccc2cc(C(N)=O)oc2c1: NC(=O)c1ccc2cc(C(N)=O)oc2c1 | -11.4 | -11.6
N=C(O)c1ccc2cc(C(=N)O)oc2c1: NC(=O)c1ccc2cc(C(N)=O)oc2c1 | -23.2 | -24.0
N=C(O)c1ccc2cc(C=O)oc2c1: NC(=O)c1ccc2cc(C=O)oc2c1 | -11.3 | -11.5